# Reaction enthalpies from bond strengths (calculated, gas phase, 298.15 K, bond dissociation enthalpies in kcal/mol, ±0.6 kcal/mol)

CN(C)COCCc1ccccc1 + chloromethane (CCl) → CCOCN(C)C + chloromethylbenzene (ClCc1ccccc1)
Broken: C-C in CN(C)COCCc1ccccc1 75.1, C-Cl in chloromethane (CCl) 83.6
Formed: C-C in CCOCN(C)C 86.9, C-Cl in chloromethylbenzene (ClCc1ccccc1) 71.6
ΔH = 158.7 - 158.5 = 0.2 kcal/mol